Computed conformers (isolated molecules, atoms numbered as in the SMILES, hydrogens last, ±0.004 eV):

CCc1ccc2cccc(C)c2c1

{"conformer": "1", "shape": "C1-C2-C3-C4 74°", "relative_energy_ev": 0.000}
{"conformer": "2", "shape": "C1-C2-C3-C4 132°", "relative_energy_ev": 0.041}

CCOc1cnccn1

{"conformer": "1", "shape": "C1-C2-O3-C4 180°; C2-O3-C4-C5 -180°", "relative_energy_ev": 0.000}
{"conformer": "2", "shape": "C1-C2-O3-C4 81°; C2-O3-C4-C5 -179°", "relative_energy_ev": 0.020}
{"conformer": "3", "shape": "C1-C2-O3-C4 179°; C2-O3-C4-C5 1°", "relative_energy_ev": 0.166}

OB(O)[C@@H]1CC[C@@H]1c1ccc(Cl)cc1

{"conformer": "1", "shape": "H15-O1-B2-O3 -176°; O1-B2-O3-H16 1°; O1-B2-C4-C5 104°; C6-C7-C8-C9 15°", "relative_energy_ev": 0.000}
{"conformer": "2", "shape": "H15-O1-B2-O3 175°; O1-B2-O3-H16 -1°; O1-B2-C4-C5 124°; C6-C7-C8-C9 -31°", "relative_energy_ev": 0.039}
{"conformer": "3", "shape": "H15-O1-B2-O3 2°; O1-B2-O3-H16 -179°; O1-B2-C4-C5 -177°; C6-C7-C8-C9 -13°", "relative_energy_ev": 0.056}

OB(O)[C@@H]1CC[C@H]1c1ccc(Cl)cc1

{"conformer": "1", "shape": "H15-O1-B2-O3 1°; O1-B2-O3-H16 178°; O1-B2-C4-C5 -18°; C6-C7-C8-C9 45°", "relative_energy_ev": 0.000}
{"conformer": "2", "shape": "H15-O1-B2-O3 -180°; O1-B2-O3-H16 1°; O1-B2-C4-C5 -125°; C6-C7-C8-C9 157°", "relative_energy_ev": 0.031}
{"conformer": "3", "shape": "H15-O1-B2-O3 179°; O1-B2-O3-H16 1°; O1-B2-C4-C5 149°; C6-C7-C8-C9 106°", "relative_energy_ev": 0.036}

[SiH3]C/C=C/c1ccncc1

{"conformer": "1", "shape": "Si1-C2-C3-C4 -106°; C3-C4-C5-C6 175°", "relative_energy_ev": 0.000}
{"conformer": "2", "shape": "Si1-C2-C3-C4 105°; C3-C4-C5-C6 14°", "relative_energy_ev": 0.001}
{"conformer": "3", "shape": "Si1-C2-C3-C4 0°; C3-C4-C5-C6 -165°", "relative_energy_ev": 0.073}

[SiH3]C/C=C\c1ccncc1

{"conformer": "1", "shape": "Si1-C2-C3-C4 107°; C3-C4-C5-C6 140°", "relative_energy_ev": 0.000}
{"conformer": "2", "shape": "Si1-C2-C3-C4 105°; C3-C4-C5-C6 52°", "relative_energy_ev": 0.037}
{"conformer": "3", "shape": "Si1-C2-C3-C4 106°; C3-C4-C5-C6 50°", "relative_energy_ev": 0.037}